Calculated positions (nm), relaxed molecules. Atoms in no particular order

23
C11H10N2
C -0.0738 0.3011 -0.1547
N -0.0150 0.1839 -0.1303
C 0.2035 -0.1599 -0.0328
H 0.3018 -0.1761 -0.0753
C -0.1558 0.1612 0.0620
H -0.2936 0.3210 0.0999
H 0.2824 -0.4035 0.0026
C -0.0557 0.1136 -0.0235
H -0.0302 -0.3148 0.1568
H -0.1463 -0.1034 0.1174
N 0.2129 -0.3789 0.0711
H 0.1838 0.0370 -0.1147
C -0.0472 -0.1170 0.0762
H -0.2190 0.4502 -0.1017
C -0.1751 0.3548 -0.0766
C 0.1379 -0.0399 -0.0545
H -0.0378 0.3543 -0.2419
C 0.1444 -0.2606 0.0440
H 0.1539 -0.4572 0.0936
C 0.0177 -0.2377 0.0979
C 0.0117 -0.0157 0.0003
C -0.2164 0.2827 0.0347
H -0.1841 0.1047 0.1497

SMILES: Nc1ccc(-c2ccccn2)cc1

---

28
C12H10ClF3O2
C 0.0051 -0.0983 0.0763
O 0.0588 -0.2645 0.2293
F -0.2477 0.5316 -0.1483
H 0.3001 -0.3533 0.2977
H -0.0062 -0.1262 -0.1284
H -0.1190 0.3918 0.0365
C 0.2405 -0.4227 0.2390
C -0.1424 0.4820 -0.2147
C -0.0160 -0.0538 -0.0482
C -0.0499 0.0829 -0.0872
H -0.0448 0.0345 -0.2959
C -0.1119 0.3414 -0.1722
Cl 0.2822 -0.5875 0.2914
H -0.0645 0.1647 0.1119
C -0.0607 0.1128 -0.2231
C -0.0714 0.1853 0.0060
C 0.0927 -0.4000 0.2620
H -0.0011 -0.0355 0.1640
F -0.0393 0.5641 -0.1902
C -0.1022 0.3134 -0.0359
H -0.0993 0.2635 -0.3714
C -0.0914 0.2414 -0.2660
C 0.0399 -0.2399 0.0980
H 0.0338 -0.4686 0.2017
F -0.1697 0.4908 -0.3451
H 0.2652 -0.4141 0.1338
O 0.0510 -0.3239 0.0121
H 0.0679 -0.4117 0.3670

SMILES: O=C(/C=C/c1ccc(C(F)(F)F)cc1)OCCCl

---

23
C8H12O2S
C 0.1588 -0.0504 -0.2146
H 0.1409 -0.2417 -0.3089
H -0.1820 -0.2826 0.1106
H -0.0283 0.3465 0.1243
H 0.2552 -0.0616 -0.1663
C -0.1220 -0.0820 0.0771
H -0.1189 0.1465 0.0000
H -0.0257 0.1304 0.3420
H -0.0240 0.3142 0.3651
H -0.1360 -0.1933 0.2580
O -0.1921 -0.0620 -0.0185
C -0.1128 -0.2107 0.1530
C 0.1303 -0.1361 -0.3337
O -0.0395 0.0105 0.1316
H 0.0294 -0.1193 -0.3709
H 0.2005 -0.1149 -0.4144
C -0.0326 0.1369 0.0659
H -0.0110 -0.2486 0.1475
S 0.1167 0.1490 -0.0360
C -0.0292 0.2469 0.1667
C 0.0731 0.0399 -0.1666
C -0.0260 0.2291 0.2985
H -0.0252 0.0532 -0.2102

SMILES: C=C[C@H](OC(C)=O)S/C=C/C